Heats of reaction (computed, isolated molecules, 298.15 K, ±0.5 kcal/mol)

reaction: type; reaction enthalpy (kcal/mol)
C=CCOCCO + BrBr = OCCOCC(Br)CBr: addition of bromine to the C=C bond; -29.7
C=CCOCCl + Cl = CC(Cl)COCCl: addition of hydrogen chloride to the C=C bond; -17.6